Deprotonation enthalpies (computed, gas phase, 298.15 K, from a machine-learned potential, ±0.02 eV)

**NC(O)CO**

ion formed   atom  deprotonation enthalpy (eV)
NC([O-])CO   O     15.580
NC(O)C[O-]   O     15.695
[NH-]C(O)CO  N     16.193

**NC(O)C[SiH3]**

ion formed       atom  deprotonation enthalpy (eV)
NC([O-])C[SiH3]  O     15.841

**NC(O)Cc1ccc(F)cc1**

ion formed             atom  deprotonation enthalpy (eV)
NC([O-])Cc1ccc(F)cc1   O     15.742
[NH-]C(O)Cc1ccc(F)cc1  N     16.260

**NC(O)Cc1ccccc1**

ion formed          atom  deprotonation enthalpy (eV)
NC([O-])Cc1ccccc1   O     15.873
[NH-]C(O)Cc1ccccc1  N     16.388

**NC(O)Cc1cccs1**

ion formed         atom  deprotonation enthalpy (eV)
NC([O-])Cc1cccs1   O     15.729
[NH-]C(O)Cc1cccs1  N     16.382

**NC(S)CC(=O)O**

ion formed        atom  deprotonation enthalpy (eV)
NC([S-])CC(=O)O   S     14.451
NC(S)CC(=O)[O-]   O     14.506
NC(S)[CH-]C(=O)O  C     15.489

**NC(S)Cc1cccs1**

ion formed        atom  deprotonation enthalpy (eV)
NC([S-])Cc1cccs1  S     15.008

**NCC(N)CBr**

ion formed     atom  deprotonation enthalpy (eV)
[NH-]CC(N)CBr  N     16.655

**NCC(N)CC1CCC1**

ion formed         atom  deprotonation enthalpy (eV)
[NH-]C(CN)CC1CCC1  N     16.779
[NH-]CC(N)CC1CCC1  N     16.873

**NCC(N)CO**

ion formed    atom  deprotonation enthalpy (eV)
NCC(N)C[O-]   O     16.029
[NH-]C(CN)CO  N     16.418
[NH-]CC(N)CO  N     16.755

**NCC(N)COC(F)(F)F**

ion formed            atom  deprotonation enthalpy (eV)
[NH-]C(CN)COC(F)(F)F  N     16.364
[NH-]CC(N)COC(F)(F)F  N     16.563

**NCC(N)C[N+](=O)[O-]**

ion formed               atom  deprotonation enthalpy (eV)
NCC(N)[CH-][N+](=O)[O-]  C     15.223
[NH-]C(CN)C[N+](=O)[O-]  N     16.219
[NH-]CC(N)C[N+](=O)[O-]  N     16.451